Calculated tautomeric equilibria (isolated molecules, 298.15 K, ±1.4 kJ/mol):

tautomer A: tautomer B | ΔH (A to B) (kJ/mol) | ΔG (A to B) (kJ/mol)
O=C(Br)CC1CC1: OC(Br)=CC1CC1 | 78.7 | 75.1